Enthalpies of isomers, computed (gas phase, 298.15 K)

**C6H7F3O4 (±0.02 eV)**

{"isomer": "CO[C@@H]1C(=O)OC[C@H]1OC(F)(F)F", "enthalpy_above_the_lowest_of_these_ev": 0.622}
{"isomer": "C=C[C@@H](O)OC(=O)COC(F)(F)F", "enthalpy_above_the_lowest_of_these_ev": 0.588}
{"isomer": "O=C1OC[C@@H](CO)[C@@H]1OC(F)(F)F", "enthalpy_above_the_lowest_of_these_ev": 0.208}
{"isomer": "O=C1OC[C@@H](OC(F)(F)F)[C@@H]1CO", "enthalpy_above_the_lowest_of_these_ev": 0.000}

**C4H3Br (±0.007 eV)**

{"isomer": "C#C/C=C/Br", "enthalpy_above_the_lowest_of_these_ev": 0.012}
{"isomer": "C#C/C=C\\Br", "enthalpy_above_the_lowest_of_these_ev": 0.000}

**C6H13OP (±0.008 eV)**

{"isomer": "C/C=C\\CP(C)(C)=O", "enthalpy_above_the_lowest_of_these_ev": 0.029}
{"isomer": "C/C=C/CP(C)(C)=O", "enthalpy_above_the_lowest_of_these_ev": 0.000}

**C10H14O4 (±0.01 eV)**

{"isomer": "C=C[C@@H]1CC[C@@H](C(=O)O)[C@@H](C(=O)O)C1", "enthalpy_above_the_lowest_of_these_ev": 0.093}
{"isomer": "C=C[C@@H]1CC[C@H](C(=O)O)[C@H](C(=O)O)C1", "enthalpy_above_the_lowest_of_these_ev": 0.054}
{"isomer": "C=C[C@@H]1CC[C@H](C(=O)O)[C@@H](C(=O)O)C1", "enthalpy_above_the_lowest_of_these_ev": 0.054}
{"isomer": "C=C[C@@H]1CC[C@@H](C(=O)O)[C@H](C(=O)O)C1", "enthalpy_above_the_lowest_of_these_ev": 0.000}

**C11H16O (±0.01 eV)**

{"isomer": "C#CC/C=C/O[C@@H](C=C)C(C)C", "enthalpy_above_the_lowest_of_these_ev": 0.028}
{"isomer": "C#CC/C=C\\O[C@@H](C=C)C(C)C", "enthalpy_above_the_lowest_of_these_ev": 0.000}

**C11H9NO3 (±0.03 eV)**

{"isomer": "C#Cc1cc(C(C)=O)cc(C(=O)OC)n1", "enthalpy_above_the_lowest_of_these_ev": 2.000}
{"isomer": "C#Cc1cc(OC(C)=O)nc(C(C)=O)c1", "enthalpy_above_the_lowest_of_these_ev": 1.628}
{"isomer": "CC(=O)Oc1nc(-c2ccccc2)co1", "enthalpy_above_the_lowest_of_these_ev": 0.409}
{"isomer": "COC(=O)c1coc(-c2ccccc2)n1", "enthalpy_above_the_lowest_of_these_ev": 0.366}
{"isomer": "O=C(O)c1nc(Cc2ccccc2)co1", "enthalpy_above_the_lowest_of_these_ev": 0.226}
{"isomer": "O=C(O)c1coc(Cc2ccccc2)n1", "enthalpy_above_the_lowest_of_these_ev": 0.000}

**C6H9ClOS (±0.008 eV)**

{"isomer": "C[S@@](=O)/C(=C\\Cl)C1CC1", "enthalpy_above_the_lowest_of_these_ev": 0.085}
{"isomer": "C[S@@](=O)/C(=C/Cl)C1CC1", "enthalpy_above_the_lowest_of_these_ev": 0.000}

**C8H15NO4S (±0.01 eV)**

{"isomer": "CC(=O)O[C@@H]1CCC[C@H](S(C)(=O)=O)N1", "enthalpy_above_the_lowest_of_these_ev": 0.130}
{"isomer": "CC(=O)O[C@@H]1CCC[C@@H](S(C)(=O)=O)N1", "enthalpy_above_the_lowest_of_these_ev": 0.000}